# Bond strengths of CSBCC=O (computed, gas phase, 298.15 K, from a machine-learned potential, ±0.4 kcal/mol)

bond: radicals formed, bond dissociation enthalpy (kcal/mol)
- C-S: [CH3] + O=CCB[S], 71.2
- B-S: C[S] + [BH]CC=O, 109.0
- C-B: [BH]SC + [CH2]C=O, 93.9
- C-C: [CH2]BSC + [CH]=O, 76.6
- C-H: [CH2]SBCC=O + [H], 96.0
- B-H: CS[B]CC=O + [H], 103.0
- C-H: CSB[CH]C=O + [H], 88.7
- C-H: CSBC[C]=O + [H], 89.2